# Conformers, computed (isolated molecules, atoms numbered as in the SMILES, hydrogens last, from a machine-learned potential, ±0.4 kJ/mol)

## C=C[C@@H](OC(C)=O)OC(=O)CO

conformer  shape                                                                                                                         relative energy (kJ/mol)
1          C1-C2-C3-O4 131°; C2-C3-O4-C5 -165°; C3-O4-C5-C6 -180°; C2-C3-O8-C9 97°; C3-O8-C9-O10 -6°; hydrogen bond O12-H···O10 2.10 Å   0.00
2          C1-C2-C3-O4 114°; C2-C3-O4-C5 -98°; C3-O4-C5-C6 -175°; C2-C3-O8-C9 165°; C3-O8-C9-O10 -2°; hydrogen bond O12-H···O10 2.09 Å   1.02
3          C1-C2-C3-O4 -120°; C2-C3-O4-C5 -90°; C3-O4-C5-C6 -174°; C2-C3-O8-C9 164°; C3-O8-C9-O10 -2°; hydrogen bond O12-H···O10 2.10 Å  3.54
4          C1-C2-C3-O4 125°; C2-C3-O4-C5 -94°; C3-O4-C5-C6 -179°; C2-C3-O8-C9 92°; C3-O8-C9-O10 1°; hydrogen bond O12-H···O10 2.09 Å     7.75
5          C1-C2-C3-O4 132°; C2-C3-O4-C5 -164°; C3-O4-C5-C6 179°; C2-C3-O8-C9 96°; C3-O8-C9-O10 -5°                                      10.51

## C=C[C@@H](OC(C)=O)OC(F)(F)F

conformer  shape                                                                                        relative energy (kJ/mol)
1          C1-C2-C3-O4 113°; C2-C3-O4-C5 -103°; C3-O4-C5-C6 -177°; C2-C3-O8-C9 152°; C3-O8-C9-F10 -63°  0.00
2          C1-C2-C3-O4 -122°; C2-C3-O4-C5 -93°; C3-O4-C5-C6 -176°; C2-C3-O8-C9 148°; C3-O8-C9-F10 -65°  1.64
3          C1-C2-C3-O4 125°; C2-C3-O4-C5 -156°; C3-O4-C5-C6 -176°; C2-C3-O8-C9 99°; C3-O8-C9-F10 61°    3.30
4          C1-C2-C3-O4 127°; C2-C3-O4-C5 -155°; C3-O4-C5-C6 -174°; C2-C3-O8-C9 -81°; C3-O8-C9-F10 164°  7.18
5          C1-C2-C3-O4 15°; C2-C3-O4-C5 -155°; C3-O4-C5-C6 -174°; C2-C3-O8-C9 -78°; C3-O8-C9-F10 164°   8.29

## C=C[C@@H](OC(C)=O)[N+](=O)[O-]

conformer  shape                                                                      relative energy (kJ/mol)
1          C1-C2-C3-O4 2°; C2-C3-O4-C5 -168°; C3-O4-C5-C6 -176°; C2-C3-N8-O9 67°      0.00
2          C1-C2-C3-O4 135°; C2-C3-O4-C5 -171°; C3-O4-C5-C6 -176°; C2-C3-N8-O9 -101°  1.20
3          C1-C2-C3-O4 122°; C2-C3-O4-C5 -96°; C3-O4-C5-C6 180°; C2-C3-N8-O9 112°     13.34
4          C1-C2-C3-O4 -116°; C2-C3-O4-C5 -88°; C3-O4-C5-C6 -178°; C2-C3-N8-O9 87°    17.64

## C=C[C@@H](OC(C)=O)[Si](C)(C)C

conformer  shape                                                                     relative energy (kJ/mol)
1          C1-C2-C3-O4 -9°; C2-C3-O4-C5 -138°; C3-O4-C5-C6 179°; C2-C3-Si8-C9 61°    0.00
2          C1-C2-C3-O4 140°; C2-C3-O4-C5 -142°; C3-O4-C5-C6 179°; C2-C3-Si8-C9 -48°  1.54
3          C1-C2-C3-O4 126°; C2-C3-O4-C5 74°; C3-O4-C5-C6 -177°; C2-C3-Si8-C9 -153°  3.05
4          C1-C2-C3-O4 -10°; C2-C3-O4-C5 -80°; C3-O4-C5-C6 -8°; C2-C3-Si8-C9 177°    22.39
5          C1-C2-C3-O4 142°; C2-C3-O4-C5 -79°; C3-O4-C5-C6 -8°; C2-C3-Si8-C9 63°     25.78

## C=C[C@@H](OC(C)=O)c1ccc(Cl)cc1

conformer  shape                                                                      relative energy (kJ/mol)
1          C1-C2-C3-O4 0°; C2-C3-O4-C5 -155°; C3-O4-C5-C6 -177°; C2-C3-C8-C9 133°     0.00
2          C1-C2-C3-O4 -133°; C2-C3-O4-C5 -155°; C3-O4-C5-C6 -176°; C2-C3-C8-C9 109°  1.32
3          C1-C2-C3-O4 -125°; C2-C3-O4-C5 -82°; C3-O4-C5-C6 179°; C2-C3-C8-C9 97°     2.87
4          C1-C2-C3-O4 115°; C2-C3-O4-C5 -86°; C3-O4-C5-C6 177°; C2-C3-C8-C9 -96°     3.21

## C=C[C@@H](OC(C)=O)c1ccc(F)cc1

conformer  shape                                                                     relative energy (kJ/mol)
1          C1-C2-C3-O4 -1°; C2-C3-O4-C5 -155°; C3-O4-C5-C6 -177°; C2-C3-C8-C9 135°   0.00
2          C1-C2-C3-O4 0°; C2-C3-O4-C5 -153°; C3-O4-C5-C6 -175°; C2-C3-C8-C9 138°    0.20
3          C1-C2-C3-O4 123°; C2-C3-O4-C5 -159°; C3-O4-C5-C6 -177°; C2-C3-C8-C9 116°  3.05
4          C1-C2-C3-O4 -125°; C2-C3-O4-C5 -83°; C3-O4-C5-C6 179°; C2-C3-C8-C9 98°    3.15
5          C1-C2-C3-O4 114°; C2-C3-O4-C5 65°; C3-O4-C5-C6 177°; C2-C3-C8-C9 -19°     13.53